Calculated conformers (gas phase, atoms numbered as in the SMILES, hydrogens last, ±0.1 kcal/mol)

O=[N+]([O-])[C@H](O)CCO:

| conformer | shape | relative energy (kcal/mol) |
| --- | --- | --- |
| 1 | O1-N2-C4-O5 -157°; N2-C4-O5-H10 -82°; N2-C4-C6-C7 59°; C4-C6-C7-O8 60°; C6-C7-O8-H15 -166°; hydrogen bond O5-H···O8 1.91 Å | 0.00 |
| 2 | O1-N2-C4-O5 -158°; N2-C4-O5-H10 -80°; N2-C4-C6-C7 63°; C4-C6-C7-O8 59°; C6-C7-O8-H15 78°; hydrogen bond O5-H···O8 1.95 Å | 1.23 |
| 3 | O1-N2-C4-O5 27°; N2-C4-O5-H10 -38°; N2-C4-C6-C7 -179°; C4-C6-C7-O8 -72°; C6-C7-O8-H15 54°; hydrogen bond O8-H···O5 2.11 Å | 1.93 |
| 4 | O1-N2-C4-O5 169°; N2-C4-O5-H10 30°; N2-C4-C6-C7 68°; C4-C6-C7-O8 77°; C6-C7-O8-H15 -55°; hydrogen bond O5-H···O3 2.02 Å; hydrogen bond O8-H···O5 2.10 Å | 1.99 |
| 5 | O1-N2-C4-O5 -154°; N2-C4-O5-H10 -41°; N2-C4-C6-C7 -176°; C4-C6-C7-O8 63°; C6-C7-O8-H15 -173° | 2.05 |

O=[N+]([O-])[C@H](O)CCl:

| conformer | shape | relative energy (kcal/mol) |
| --- | --- | --- |
| 1 | O1-N2-C4-O5 17°; N2-C4-O5-H9 -62°; N2-C4-C6-Cl7 68° | 0.00 |
| 2 | O1-N2-C4-O5 -136°; N2-C4-O5-H9 -48°; N2-C4-C6-Cl7 -62° | 1.75 |
| 3 | O1-N2-C4-O5 -154°; N2-C4-O5-H9 -47°; N2-C4-C6-Cl7 -174° | 1.89 |
| 4 | O1-N2-C4-O5 -50°; N2-C4-O5-H9 52°; N2-C4-C6-Cl7 -79° | 2.96 |

O=[N+]([O-])C[C@H](O)C(F)(F)F:

| conformer | shape | relative energy (kcal/mol) |
| --- | --- | --- |
| 1 | O1-N2-C4-C5 -171°; N2-C4-C5-O6 -70°; C4-C5-O6-H14 70°; C4-C5-C7-F8 -60°; hydrogen bond O6-H···O3 2.17 Å | 0.00 |
| 2 | O1-N2-C4-C5 -51°; N2-C4-C5-O6 62°; C4-C5-O6-H14 -44°; C4-C5-C7-F8 -174°; hydrogen bond O6-H···O1 1.98 Å | 0.44 |
| 3 | O1-N2-C4-C5 48°; N2-C4-C5-O6 -165°; C4-C5-O6-H14 177°; C4-C5-C7-F8 -64° | 1.80 |
| 4 | O1-N2-C4-C5 -83°; N2-C4-C5-O6 62°; C4-C5-O6-H14 177°; C4-C5-C7-F8 -57° | 4.64 |

O=[N+]([O-])C[C@H](O)C1CCC1:

| conformer | shape | relative energy (kcal/mol) |
| --- | --- | --- |
| 1 | O1-N2-C4-C5 33°; N2-C4-C5-O6 -71°; C4-C5-O6-H14 59°; C4-C5-C7-C8 172°; hydrogen bond O6-H···O1 2.07 Å | 0.00 |
| 2 | O1-N2-C4-C5 -163°; N2-C4-C5-O6 -70°; C4-C5-O6-H14 65°; C4-C5-C7-C8 -68°; hydrogen bond O6-H···O3 2.14 Å | 0.00 |
| 3 | O1-N2-C4-C5 120°; N2-C4-C5-O6 74°; C4-C5-O6-H14 -53°; C4-C5-C7-C8 -167°; hydrogen bond O6-H···O3 2.12 Å | 0.28 |
| 4 | O1-N2-C4-C5 -135°; N2-C4-C5-O6 -75°; C4-C5-O6-H14 55°; C4-C5-C7-C8 46°; hydrogen bond O6-H···O3 2.08 Å | 1.60 |
| 5 | O1-N2-C4-C5 63°; N2-C4-C5-O6 -174°; C4-C5-O6-H14 -172°; C4-C5-C7-C8 -75° | 1.83 |

O=[N+]([O-])C[C@H](O)c1ccc(C(F)(F)F)cc1:

| conformer | shape | relative energy (kcal/mol) |
| --- | --- | --- |
| 1 | O1-N2-C4-C5 -161°; N2-C4-C5-O6 -69°; C4-C5-O6-H20 63°; C4-C5-C7-C8 -76°; C9-C10-C11-F12 47°; hydrogen bond O6-H···O3 2.08 Å | 0.00 |
| 2 | O1-N2-C4-C5 127°; N2-C4-C5-O6 71°; C4-C5-O6-H20 -46°; C4-C5-C7-C8 112°; C9-C10-C11-F12 -150°; hydrogen bond O6-H···O3 2.01 Å | 1.00 |
| 3 | O1-N2-C4-C5 -51°; N2-C4-C5-O6 -64°; C4-C5-O6-H20 167°; C4-C5-C7-C8 -93°; C9-C10-C11-F12 -159° | 1.40 |
| 4 | O1-N2-C4-C5 -124°; N2-C4-C5-O6 -178°; C4-C5-O6-H20 -179°; C4-C5-C7-C8 -99°; C9-C10-C11-F12 -56° | 1.72 |
| 5 | O1-N2-C4-C5 -121°; N2-C4-C5-O6 -177°; C4-C5-O6-H20 -178°; C4-C5-C7-C8 -96°; C9-C10-C11-F12 -154° | 1.73 |

O=[N+]([O-])c1ccc([C@H](O)CC2CC2)cc1:

| conformer | shape | relative energy (kcal/mol) |
| --- | --- | --- |
| 1 | O1-N2-C4-C5 1°; C6-C7-C8-O9 -157°; C7-C8-O9-H19 -167°; C7-C8-C10-C11 -179°; C8-C10-C11-C12 -158° | 0.00 |
| 2 | O1-N2-C4-C5 -178°; C6-C7-C8-O9 -139°; C7-C8-O9-H19 59°; C7-C8-C10-C11 -61°; C8-C10-C11-C12 -81° | 0.22 |
| 3 | O1-N2-C4-C5 1°; C6-C7-C8-O9 -139°; C7-C8-O9-H19 58°; C7-C8-C10-C11 -64°; C8-C10-C11-C12 157° | 0.32 |
| 4 | O1-N2-C4-C5 -1°; C6-C7-C8-O9 -145°; C7-C8-O9-H19 -173°; C7-C8-C10-C11 -63°; C8-C10-C11-C12 -79° | 1.07 |